**Computed enthalpies of isomers (isolated molecules, 298.15 K)**

C2H3ClFN (±0.6 kJ/mol):

| isomer | enthalpy above the lowest of these (kJ/mol) |
| --- | --- |
| F/C=N\CCl | 0.0 |
| F/C=N/CCl | 1.1 |

C6H10O4 (±0.8 kJ/mol):

| isomer | enthalpy above the lowest of these (kJ/mol) |
| --- | --- |
| CCO[C@@]1(C=O)O[C@@H]1OC | 0.0 |
| CCO[C@@]1(C=O)O[C@H]1OC | 13.4 |

C10H8N2S (±2 kJ/mol):

| isomer | enthalpy above the lowest of these (kJ/mol) |
| --- | --- |
| Sc1ncc(-c2ccccc2)cn1 | 0.0 |
| Sc1cnc(-c2ccccc2)nc1 | 3.7 |
| C(=C\c1cnsn1)/c1ccccc1 | 47.9 |
| N#CCSCc1ccc(C#N)cc1 | 49.7 |
| c1ccc(Sc2ccnnc2)cc1 | 122.9 |

C4H7NS (±0.7 kJ/mol):

| isomer | enthalpy above the lowest of these (kJ/mol) |
| --- | --- |
| C=C[C@@H]1N[C@H]1S | 0.0 |
| C=C[C@@H]1N[C@@H]1S | 9.9 |